Computed conformers (gas phase, atoms numbered as in the SMILES, hydrogens last, from a machine-learned potential, ±0.4 kJ/mol)

**C=CO[C@@H](/C=C/C1CCC1)[S@@](C)=O**

{"conformer": "1", "shape": "C1-C2-O3-C4 -177°; C2-O3-C4-C5 161°; O3-C4-C5-C6 3°; C5-C6-C7-C8 116°; O3-C4-S11-C12 -48°", "energy_above_the_lowest_kj_per_mol": 0.00}
{"conformer": "2", "shape": "C1-C2-O3-C4 -8°; C2-O3-C4-C5 86°; O3-C4-C5-C6 2°; C5-C6-C7-C8 -129°; O3-C4-S11-C12 67°", "energy_above_the_lowest_kj_per_mol": 0.28}
{"conformer": "3", "shape": "C1-C2-O3-C4 -176°; C2-O3-C4-C5 161°; O3-C4-C5-C6 -158°; C5-C6-C7-C8 -129°; O3-C4-S11-C12 -54°", "energy_above_the_lowest_kj_per_mol": 1.17}
{"conformer": "4", "shape": "C1-C2-O3-C4 -11°; C2-O3-C4-C5 87°; O3-C4-C5-C6 4°; C5-C6-C7-C8 -129°; O3-C4-S11-C12 -50°", "energy_above_the_lowest_kj_per_mol": 2.02}

**CC(=O)N[C@@H]1C=C(C(C)=O)C1**

{"conformer": "1", "shape": "C1-C2-N4-C5 177°; C2-N4-C5-C6 -110°; C6-C7-C8-C9 -3°", "energy_above_the_lowest_kj_per_mol": 0.00}
{"conformer": "2", "shape": "C1-C2-N4-C5 -179°; C2-N4-C5-C6 48°; C6-C7-C8-C9 -4°", "energy_above_the_lowest_kj_per_mol": 5.28}
{"conformer": "3", "shape": "C1-C2-N4-C5 -175°; C2-N4-C5-C6 -174°; C6-C7-C8-C9 174°", "energy_above_the_lowest_kj_per_mol": 5.30}
{"conformer": "4", "shape": "C1-C2-N4-C5 13°; C2-N4-C5-C6 -176°; C6-C7-C8-C9 -4°", "energy_above_the_lowest_kj_per_mol": 9.31}
{"conformer": "5", "shape": "C1-C2-N4-C5 -12°; C2-N4-C5-C6 -95°; C6-C7-C8-C9 -2°", "energy_above_the_lowest_kj_per_mol": 10.50}